Computed proton affinities (isolated molecules, 298.15 K, machine-learned potential, ±0.02 eV)

CC(C)CCC(C)CO

ion formed: atom | proton affinity (eV)
- CC(C)CCC(C)C[OH2+]: O | 8.389

O=[N+]([O-])c1cnncn1

- O=[N+]([O-])c1cn[nH+]cn1: N | 8.403
- O=[N+]([O-])c1c[nH+]ncn1: N | 8.316
- O=[N+]([O-])c1cnnc[nH+]1: N | 7.959

N#CCC=CC(=O)CS

- N#CCC=CC(=[OH+])CS: O | 8.716
- [NH+]#CCC=CC(=O)CS: N | 8.429
- N#CCC=CC(=O)C[SH2+]: S | 8.066

N=C(CCl)OCF

- [NH2+]=C(CCl)OCF: N | 9.236
- N=C(CCl)[OH+]CF: O | 7.478

CC(=C=O)CCO

- CC(=C=O)CC[OH2+]: O | 8.279

O=C1CCC(=O)O1

- O=C1CCC(=[OH+])O1: O | 8.189

C=NC(=O)CC

- C=[NH+]C(=O)CC: N | 9.082
- C=NC(=[OH+])CC: O | 8.777

C1CC2CNCC2C1

- C1CC2C[NH2+]CC2C1: N | 9.915

SN1CCOC(Cl)C1

- S[NH+]1CCOC(Cl)C1: N | 9.086
- [SH2+]N1CCOC(Cl)C1: S | 8.061
- SN1CC[OH+]C(Cl)C1: O | 7.981